Reaction enthalpies from bond strengths (calculated, isolated molecules, 298.15 K, bond dissociation enthalpies in kJ/mol, ±1.9 kJ/mol):

C#CCC(C)CCl + methane, C -> ethylacetylene, C#CCC + CCCCl
Broken: C-C in C#CCC(C)CCl 322, C-H in methane, C 438
Formed: C-C in ethylacetylene, C#CCC 330, C-H in CCCCl 409
ΔH = 760 - 739 = 21 kJ/mol

C#CCC(C)CN(C)C + ammonia, N -> aminoacetylene, C#CN + CC(C)CN(C)C
Broken: C-C in C#CCC(C)CN(C)C 528, N-H in ammonia, N 449
Formed: C-N in aminoacetylene, C#CN 505, C-H in CC(C)CN(C)C 425
ΔH = 977 - 930 = 47 kJ/mol

C=CCC(C)CBr + water, O -> allyl alcohol, C=CCO + CCCBr
Broken: C-C in C=CCC(C)CBr 297, O-H in water, O 496
Formed: C-O in allyl alcohol, C=CCO 331, C-H in CCCBr 400
ΔH = 793 - 731 = 62 kJ/mol